Bond dissociation enthalpies, computed (isolated molecules, 298.15 K, some bonds left out, ±0.5 kcal/mol):

OCCC1CCC1Cc1ccccc1

bond: radicals formed; bond dissociation enthalpy (kcal/mol)
- C-C: OCCC1[CH]CC1 + [CH2]c1ccccc1; 80.9
- C-C: [CH2]O + [CH2]C1CCC1Cc1ccccc1; 86.3
- C-C: [CH2]CO + [CH]1CCC1Cc1ccccc1; 92.1
- C-H: O[CH]CC1CCC1Cc1ccccc1 + [H]; 93.8
- C-O: [OH] + [CH2]CC1CCC1Cc1ccccc1; 94.5
- C-H: OC[CH]C1CCC1Cc1ccccc1 + [H]; 97.3
- C-H: OCC[C]1CCC1Cc1ccccc1 + [H]; 98.6
- C-H: OCCC1CC[C]1Cc1ccccc1 + [H]; 99.1
- C-H: OCCC1C[CH]C1Cc1ccccc1 + [H]; 100.4
- C-H: OCCC1[CH]CC1Cc1ccccc1 + [H]; 100.6
- C-C: [CH2]C1CCC1CCO + [c]1ccccc1; 102.5
- O-H: [O]CCC1CCC1Cc1ccccc1 + [H]; 105.0
- C-H: OCCC1CCC1Cc1c[c]ccc1 + [H]; 112.4
- C-H: OCCC1CCC1Cc1[c]cccc1 + [H]; 112.4
- C-H: OCCC1CCC1Cc1cc[c]cc1 + [H]; 112.9

OCCC1CCC1[SiH3]

- C-C: [CH2]O + [CH2]C1CCC1[SiH3]; 86.0
- C-Si: OCCC1[CH]CC1 + [SiH3]; 86.5
- C-C: [CH2]CO + [SiH3]C1[CH]CC1; 89.6
- Si-H: OCCC1CCC1[SiH2] + [H]; 91.9
- C-O: [OH] + [CH2]CC1CCC1[SiH3]; 94.7
- C-H: O[CH]CC1CCC1[SiH3] + [H]; 95.0
- C-H: OCCC1CC[C]1[SiH3] + [H]; 96.0
- C-H: OCC[C]1CCC1[SiH3] + [H]; 96.8
- C-H: OC[CH]C1CCC1[SiH3] + [H]; 99.1
- C-H: OCCC1C[CH]C1[SiH3] + [H]; 99.2
- C-H: OCCC1[CH]CC1[SiH3] + [H]; 100.4
- O-H: [O]CCC1CCC1[SiH3] + [H]; 105.4

SC1CCC1

- C-S: [SH] + [CH]1CCC1; 76.6
- S-H: [S]C1CCC1 + [H]; 86.9
- C-H: S[C]1CCC1 + [H]; 94.6
- C-H: SC1[CH]CC1 + [H]; 100.0
- C-H: SC1C[CH]C1 + [H]; 100.7

[SiH3]C1CCC1

- C-Si: [SiH3] + [CH]1CCC1; 84.5
- Si-H: [SiH2]C1CCC1 + [H]; 91.9
- C-H: [SiH3][C]1CCC1 + [H]; 95.0
- C-H: [SiH3]C1[CH]CC1 + [H]; 98.1
- C-H: [SiH3]C1C[CH]C1 + [H]; 99.5

c1cc(C2CCC2C2CO2)ccn1

- C-H: c1cc([C]2CCC2C2CO2)ccn1 + [H]; 87.9
- C-H: c1cc(C2CC[C]2C2CO2)ccn1 + [H]; 97.5
- C-C: [CH]1CCC1c1ccncc1 + [CH]1CO1; 98.7
- C-H: [CH]1CC(C2CO2)C1c1ccncc1 + [H]; 100.9
- C-H: c1cc(C2CCC2[C]2CO2)ccn1 + [H]; 101.9
- C-H: [CH]1CC(c2ccncc2)C1C1CO1 + [H]; 102.1
- C-H: [CH]1OC1C1CCC1c1ccncc1 + [H]; 104.1
- C-C: [c]1ccncc1 + [CH]1CCC1C1CO1; 105.6
- C-H: [c]1cc(C2CCC2C2CO2)ccn1 + [H]; 107.2
- C-H: [c]1cnccc1C1CCC1C1CO1 + [H]; 113.1

c1ccc(C2CCC2)cc1

- C-H: c1ccc([C]2CCC2)cc1 + [H]; 86.1
- C-H: [CH]1CC(c2ccccc2)C1 + [H]; 100.2
- C-H: [CH]1CCC1c1ccccc1 + [H]; 100.2
- C-C: [c]1ccccc1 + [CH]1CCC1; 103.6
- C-H: [c]1ccccc1C1CCC1 + [H]; 112.0
- C-H: [c]1cccc(C2CCC2)c1 + [H]; 112.4
- C-H: [c]1ccc(C2CCC2)cc1 + [H]; 112.9